Reaction enthalpies from bond strengths (computed, isolated molecules, 298.15 K, bond dissociation enthalpies in kJ/mol, from a machine-learned potential, ±2 kJ/mol)

CC(N)(O)c1ccc(F)cc1 + chlorine, ClCl → CC(N)(O)Cl + Fc1ccc(Cl)cc1
Broken: C-C in CC(N)(O)c1ccc(F)cc1 415, Cl-Cl in chlorine, ClCl 242
Formed: C-Cl in CC(N)(O)Cl 352, C-Cl in Fc1ccc(Cl)cc1 406
ΔH = 657 - 758 = -101 kJ/mol